Calculated tautomeric equilibria (isolated molecules, 298.15 K, machine-learned potential, ±0.4 kcal/mol)

tautomer A	tautomer B	ΔH (A to B) (kcal/mol)	ΔG (A to B) (kcal/mol)	B at equilibrium (%)
C=Cc1nccc(CC)n1	C=CC1=NC=CC(=CC)N1	17.8	17.3	<1
C=Cc1nccc(O)n1	C=Cc1nc(=O)cc[nH]1	8.6	8.0	<1
C=Cc1nccc(O)n1	C=Cc1nccc(=O)[nH]1	-0.2	-0.4	67